Conformers (computed, gas phase, atoms numbered as in the SMILES, hydrogens last, machine-learned potential, ±0.1 kcal/mol):

CCCNC(=O)CC(=O)O:

conformer	shape	relative energy (kcal/mol)
1	C1-C2-C3-N4 -63°; C2-C3-N4-C5 -84°; C3-N4-C5-O6 -1°; N4-C5-C7-C8 -144°; C5-C7-C8-O9 152°; hydrogen bond O10-H···O6 1.72 Å	0.00
2	C1-C2-C3-N4 -63°; C2-C3-N4-C5 -81°; C3-N4-C5-O6 -4°; N4-C5-C7-C8 -26°; C5-C7-C8-O9 26°; hydrogen bond N4-H···O9 1.97 Å	0.19
3	C1-C2-C3-N4 -178°; C2-C3-N4-C5 82°; C3-N4-C5-O6 3°; N4-C5-C7-C8 24°; C5-C7-C8-O9 -25°; hydrogen bond N4-H···O9 1.97 Å	0.23
4	C1-C2-C3-N4 63°; C2-C3-N4-C5 -104°; C3-N4-C5-O6 -2°; N4-C5-C7-C8 -17°; C5-C7-C8-O9 19°; hydrogen bond N4-H···O9 1.95 Å	0.40
5	C1-C2-C3-N4 179°; C2-C3-N4-C5 -84°; C3-N4-C5-O6 -2°; N4-C5-C7-C8 -178°; C5-C7-C8-O9 177°; hydrogen bond O10-H···O6 1.67 Å	0.47

CN(C)c1nc(C=O)c[nH]1:

conformer	shape	relative energy (kcal/mol)
1	C1-N2-C4-N5 11°; N5-C6-C7-O8 -179°	0.00
2	C1-N2-C4-N5 -152°; N5-C6-C7-O8 0°	1.98

CC(C)c1ccc(CO)cc1C(C)(C)C:

conformer	shape	relative energy (kcal/mol)
1	C1-C2-C4-C5 61°; C6-C7-C8-O9 -54°; C7-C8-O9-H27 -52°; C10-C11-C12-C13 1°	0.00
2	C1-C2-C4-C5 -62°; C6-C7-C8-O9 -43°; C7-C8-O9-H27 -53°; C10-C11-C12-C13 0°	0.02
3	C1-C2-C4-C5 35°; C6-C7-C8-O9 46°; C7-C8-O9-H27 54°; C10-C11-C12-C13 -54°	4.32
4	C1-C2-C4-C5 33°; C6-C7-C8-O9 166°; C7-C8-O9-H27 174°; C10-C11-C12-C13 -174°	5.25

CN(C)c1scnc1NC(=O)c1ccco1:

conformer	shape	relative energy (kcal/mol)
1	C1-N2-C4-S5 -75°; N7-C8-N9-C10 124°; C8-N9-C10-O11 14°; N9-C10-C12-C13 -178°	0.00
2	C1-N2-C4-S5 -127°; N7-C8-N9-C10 -130°; C8-N9-C10-O11 -9°; N9-C10-C12-C13 180°	1.33
3	C1-N2-C4-S5 -59°; N7-C8-N9-C10 -21°; C8-N9-C10-O11 4°; N9-C10-C12-C13 -179°	2.54
4	C1-N2-C4-S5 -74°; N7-C8-N9-C10 123°; C8-N9-C10-O11 13°; N9-C10-C12-C13 -9°	3.01